Bond dissociation enthalpy by substituent, calculated (gas phase, 298.15 K, ±0.02 eV)

| substituent | molecule | product | bond dissociation enthalpy (eV) |
| --- | --- | --- | --- |
| methyl | Cc1cccc(CCS)c1 | Cc1c[c]ccc1 + [CH2]CS | 4.445 |
| ethyl | CCc1cccc(CCS)c1 | CCc1c[c]ccc1 + [CH2]CS | 4.448 |
| cyclopropyl | SCCc1cccc(C2CC2)c1 | [CH2]CS + [c]1cccc(C2CC2)c1 | 4.449 |
| phenyl | SCCc1cccc(-c2ccccc2)c1 | [CH2]CS + [c]1cccc(-c2ccccc2)c1 | 4.455 |
| vinyl | C=Cc1cccc(CCS)c1 | C=Cc1c[c]ccc1 + [CH2]CS | 4.456 |
| acetyl | CC(=O)c1cccc(CCS)c1 | CC(=O)c1c[c]ccc1 + [CH2]CS | 4.460 |
| ethynyl | C#Cc1cccc(CCS)c1 | C#Cc1c[c]ccc1 + [CH2]CS | 4.460 |
| methoxycarbonyl | COC(=O)c1cccc(CCS)c1 | COC(=O)c1c[c]ccc1 + [CH2]CS | 4.467 |
| trifluoromethyl | FC(F)(F)c1cccc(CCS)c1 | FC(F)(F)c1c[c]ccc1 + [CH2]CS | 4.476 |
| cyano | N#Cc1cccc(CCS)c1 | N#Cc1c[c]ccc1 + [CH2]CS | 4.478 |
| methylsulfonyl | CS(=O)(=O)c1cccc(CCS)c1 | CS(=O)(=O)c1c[c]ccc1 + [CH2]CS | 4.480 |
| nitro | O=[N+]([O-])c1cccc(CCS)c1 | O=[N+]([O-])c1c[c]ccc1 + [CH2]CS | 4.485 |

| substituent | molecule | product | bond dissociation enthalpy (eV) |
| --- | --- | --- | --- |
| hydroxy | COC(CO)CO | COC([CH]O)CO + [H] | 4.006 |
| cyanomethyl | COC(CO)CCC#N | COC([CH]O)CCC#N + [H] | 4.073 |
| acetyl | COC(CO)CC(C)=O | COC([CH]O)CC(C)=O + [H] | 4.082 |
| difluoromethyl | COC(CO)CC(F)F | COC([CH]O)CC(F)F + [H] | 4.087 |
| 4-methoxyphenyl | COc1ccc(CC(CO)OC)cc1 | COc1ccc(CC([CH]O)OC)cc1 + [H] | 4.091 |
| methylthio | COC(CO)CSC | COC([CH]O)CSC + [H] | 4.098 |
| H | COC(C)CO | COC(C)[CH]O + [H] | 4.130 |
| cyclobutyl | COC(CO)CC1CCC1 | COC([CH]O)CC1CCC1 + [H] | 4.150 |
| trifluoromethoxy | COC(CO)COC(F)(F)F | COC([CH]O)COC(F)(F)F + [H] | 4.209 |